# Conformers (calculated, gas phase, atoms numbered as in the SMILES, hydrogens last, machine-learned potential, ±0.1 kcal/mol)

## c1ncc2ccc(CCC[C@@H]3CCC[C@H]4CC[C@H]4C3)cc2n1

conformer: shape | relative energy (kcal/mol)
1: C6-C7-C8-C9 69°; C7-C8-C9-C10 60°; C8-C9-C10-C11 61°; C9-C10-C11-C12 -176° | 0.00
2: C6-C7-C8-C9 77°; C7-C8-C9-C10 -178°; C8-C9-C10-C11 -172°; C9-C10-C11-C12 -63° | 0.67
3: C6-C7-C8-C9 -58°; C7-C8-C9-C10 -51°; C8-C9-C10-C11 -55°; C9-C10-C11-C12 -57° | 0.69
4: C6-C7-C8-C9 -101°; C7-C8-C9-C10 62°; C8-C9-C10-C11 -176°; C9-C10-C11-C12 -70° | 0.83
5: C6-C7-C8-C9 71°; C7-C8-C9-C10 62°; C8-C9-C10-C11 -178°; C9-C10-C11-C12 -61° | 1.67

## c1ncc2ccc3c(c2n1)CCCC3

conformer: shape; relative energy (kcal/mol)
1: differs in other angles; 0.00
2: differs in other angles; 3.11